Computed binding of pairs of molecules (gas phase, best geometry found, against the relaxed molecules far apart, ±0.4 kJ/mol):

pair	energy gained on contact (kJ/mol)	closest contact
FCC1C=C1 with CO	25	F···H 1.97 Å